Geometry and vibrations, calculated (gas phase, Å, at the energy minimum):

**O=C(O)CCOC[C@@H]1CO1, C6H10O4**

20
O=C(O)CCOC[C@@H]1CO1
O -0.6597 1.3727 -0.7155
O -1.3996 -1.2870 -2.1619
H -1.0598 -1.0910 -3.0438
C 0.5151 1.8233 -0.0444
C -0.3328 -1.3090 -1.3451
H -1.2115 1.7555 1.2995
H 1.8827 0.1887 -0.0353
H 1.1064 2.5319 -0.6161
C 1.3239 0.7863 0.6861
H 1.3236 -1.7621 0.6972
C 0.3767 -1.3841 1.0894
H 2.0348 1.3087 1.3318
H -1.6059 -1.0083 0.3234
C -0.7309 -1.6047 0.0737
H 0.1351 -1.9361 1.9957
C -0.8031 2.2376 0.4222
O 0.7942 -1.1625 -1.7455
H -1.1663 3.2298 0.1897
O 0.5162 -0.0364 1.5025
H -1.0390 -2.6534 0.0964

Harmonic vibrations (cm^-1): 72, 88, 96, 107, 154, 223, 234, 349, 366, 425, 497, 530, 601, 620, 653, 767, 815, 864, 880, 948, 962, 1017, 1024, 1087, 1092, 1129, 1165, 1170, 1185, 1191, 1238, 1284, 1312, 1327, 1347, 1414, 1425, 1435, 1443, 1452, 1492, 1507, 1529, 1812, 3028, 3041, 3050, 3092, 3107, 3122, 3125, 3130, 3223, 3774
Zero-point energy: 4.465 eV
Entropy at 298.15 K (vibrations below 60 cm^-1 counted as 60): 413.5 J/(mol K)
Rotational constants (GHz): 1.839, 1.161, 0.920

**O=C[C@@H]1CCCC[C@@](Cl)(C(=O)O[C@@H]2CCCCS2)C1, C14H21ClO3S**

40
O=C[C@@H]1CCCC[C@@](Cl)(C(=O)O[C@@H]2CCCCS2)C1
H -2.8645 -2.0049 -0.9833
C -0.8276 3.6390 1.0060
C -0.7960 1.0972 0.4404
C -1.7992 -3.5112 0.1578
S -0.9173 -2.3851 -2.2304
H 0.7553 4.5120 -0.1612
H 0.5140 0.3350 -1.0676
H 1.0490 0.0090 0.5531
C 0.6261 4.0575 0.8258
H -1.1177 2.6905 -0.9247
O -2.5968 0.3098 -0.9698
C 1.5984 1.9434 -0.1992
O -1.3158 -1.1895 0.1186
H -0.4408 -4.8259 1.1633
C -1.3309 2.4944 0.1299
H 2.6470 3.3866 0.9985
C 2.9846 1.4003 -0.4646
C -0.3846 -3.9328 0.5406
H -2.2865 -4.3065 -0.4082
C 1.6506 2.9366 0.9692
C -1.7055 0.0506 -0.2073
H 1.2770 -3.1800 -2.4182
H 3.7659 2.1763 -0.5718
C 0.6192 0.7856 -0.0761
C 0.4933 -4.2068 -0.6751
H 0.0614 -5.0143 -1.2706
H -2.4157 2.4484 0.2114
H -2.3919 -3.3290 1.0560
H 1.4814 -4.5342 -0.3459
H 1.1266 -2.1622 -0.9899
H 0.8474 4.8384 1.5557
C 0.6561 -2.9730 -1.5477
C -1.8477 -2.2562 -0.6912
H -1.4582 4.5043 0.7946
H 0.0716 -3.1490 1.1492
H -1.0021 3.3823 2.0506
H 1.5179 2.4053 1.9136
H 1.3635 2.5301 -1.0972
Cl -0.8759 0.7969 2.2247
O 3.2684 0.2315 -0.5591

Harmonic vibrations (cm^-1): 22, 31, 55, 60, 72, 87, 104, 117, 166, 169, 209, 226, 228, 248, 289, 309, 320, 334, 353, 359, 370, 398, 422, 428, 455, 485, 496, 586, 602, 672, 676, 713, 740, 771, 808, 814, 838, 844, 854, 873, 884, 892, 929, 937, 948, 970, 991, 1019, 1030, 1047, 1059, 1062, 1086, 1098, 1115, 1124, 1166, 1170, 1181, 1183, 1204, 1250, 1266, 1273, 1280, 1286, 1300, 1312, 1318, 1324, 1340, 1353, 1360, 1381, 1382, 1392, 1396, 1398, 1401, 1411, 1415, 1430, 1472, 1476, 1478, 1484, 1488, 1490, 1495, 1502, 1503, 1776, 1794, 2913, 2990, 3015, 3024, 3030, 3031, 3038, 3041, 3044, 3048, 3053, 3069, 3078, 3081, 3088, 3098, 3098, 3106, 3112, 3114, 3115
Zero-point energy: 9.181 eV
Entropy at 298.15 K (vibrations below 60 cm^-1 counted as 60): 590.9 J/(mol K)
Rotational constants (GHz): 0.492, 0.219, 0.186